## Bond lengths and angles, computed (gas phase, atoms numbered as in the SMILES, hydrogens last)

### C=COC(=O)CS

bond	length (Å)
C1=C2	1.325
C2-O3	1.383
O3-C4	1.359
C4=O5	1.199
C4-C6	1.502
C6-S7	1.814

angle	value (degrees)
C1-C2-O3	119.6
C2-O3-C4	117.0
O3-C4-O5	124.4
O3-C4-C6	110.0
O5-C4-C6	125.6
C4-C6-S7	111.4

### C=COC(=O)C[N+](=O)[O-]

bond	length (Å)
C1=C2	1.323
C2-O3	1.390
O3-C4	1.348
C4=O5	1.194
C4-C6	1.512
C6-N7	1.485
N7=O8	1.219
N7-O9	1.219

angle	value (degrees)
C1-C2-O3	119.1
C2-O3-C4	116.8
O3-C4-O5	126.2
O3-C4-C6	108.2
O5-C4-C6	125.6
C4-C6-N7	109.0
C6-N7-O8	116.9
C6-N7-O9	116.8
O8-N7-O9	126.3

### C=COC(=O)Cc1ccc(C(F)(F)F)cc1

bond	length (Å)
C1=C2	1.325
C2-O3	1.383
O3-C4	1.357
C4=O5	1.200
C4-C6	1.507
C6-C7	1.510
C7:C8	1.392
C8:C9	1.389
C9:C10	1.389
C10-C11	1.499
C11-F12	1.337
C11-F13	1.341
C11-F14	1.337
C10:C15	1.391
C15:C16	1.388
C16:C7	1.395

angle	value (degrees)
C1-C2-O3	119.4
C2-O3-C4	117.1
O3-C4-O5	124.4
O3-C4-C6	110.2
O5-C4-C6	125.4
C4-C6-C7	109.6
C6-C7-C8	120.7
C6-C7-C16	120.0
C8-C7-C16	119.3
C7-C8-C9	120.6
C8-C9-C10	119.6
C9-C10-C11	119.8
C9-C10-C15	120.4
C11-C10-C15	119.8

### C=COC(=O)Cc1ccc([N+](=O)[O-])cc1

bond	length (Å)
C1=C2	1.325
C2-O3	1.385
O3-C4	1.356
C4=O5	1.200
C4-C6	1.508
C6-C7	1.509
C7:C8	1.395
C8:C9	1.387
C9:C10	1.386
C10-N11	1.468
N11=O12	1.222
N11-O13	1.222
C10:C14	1.385
C14:C15	1.388
C15:C7	1.394

angle	value (degrees)
C1-C2-O3	119.3
C2-O3-C4	117.1
O3-C4-O5	124.5
O3-C4-C6	110.3
O5-C4-C6	125.2
C4-C6-C7	109.4
C6-C7-C8	119.9
C6-C7-C15	120.6
C8-C7-C15	119.5
C7-C8-C9	120.7
C8-C9-C10	118.4
C9-C10-N11	118.8
C9-C10-C14	122.4
N11-C10-C14	118.8

### C=COC(=O)Cc1ccco1

bond	length (Å)
C1=C2	1.325
C2-O3	1.382
O3-C4	1.360
C4=O5	1.197
C4-C6	1.512
C6-C7	1.480
C7:C8	1.355
C8:C9	1.433
C9:C10	1.353
C10:O11	1.360
O11:C7	1.361

angle	value (degrees)
C1-C2-O3	119.5
C2-O3-C4	116.9
O3-C4-O5	124.4
O3-C4-C6	109.3
O5-C4-C6	126.3
C4-C6-C7	113.0
C6-C7-C8	133.5
C6-C7-O11	116.1
C8-C7-O11	110.3
C7-C8-C9	106.3
C8-C9-C10	106.0
C9-C10-O11	110.6
C10-O11-C7	106.8